Calculated enthalpies of isomers (isolated molecules, 298.15 K):

**C7H11NO2S (±0.2 kcal/mol)**

isomer,enthalpy above the lowest of these (kcal/mol)
CS(=O)(=O)[C@H]1CCC[C@H]1C#N,2.6
CS(=O)(=O)[C@H]1CCC[C@@H]1C#N,0.0

**C9H13BN2O3 (±0.7 kcal/mol)**

isomer,enthalpy above the lowest of these (kcal/mol)
CO/C(=C(/C)B(O)O)c1nnccc1C,49.3
CO/C(CB(O)O)=N/Cc1ccncc1,21.3
N=C(CB(O)O)OCc1ccc(N)cc1,5.9
CN(C)c1cccc(C(N)=O)c1B(O)O,2.4
Nc1ccc(CN(C=O)CB(O)O)cc1,0.0